Computed effects of one substituent (isolated molecules, 298.15 K, machine-learned potential, ±0.02 eV)

Bond dissociation enthalpy

substituent: molecule, product, bond dissociation enthalpy (eV)
- hydroxy: OCC(O)Cc1ccccc1, OC[CH]Cc1ccccc1 + [OH], 4.270
- chloro: OC(CCl)Cc1ccccc1, [OH] + ClC[CH]Cc1ccccc1, 4.146
- acetyl: CC(=O)CC(O)Cc1ccccc1, CC(=O)C[CH]Cc1ccccc1 + [OH], 4.241
- carboxy: O=C(O)CC(O)Cc1ccccc1, O=C(O)C[CH]Cc1ccccc1 + [OH], 4.257
- formyl: O=CCC(O)Cc1ccccc1, O=CC[CH]Cc1ccccc1 + [OH], 4.229
- fluoro: OC(CF)Cc1ccccc1, [OH] + FC[CH]Cc1ccccc1, 4.204
- amino: NCC(O)Cc1ccccc1, NC[CH]Cc1ccccc1 + [OH], 4.307
- acetoxy: CC(=O)OCC(O)Cc1ccccc1, CC(=O)OC[CH]Cc1ccccc1 + [OH], 4.186
- carbamoyl: NC(=O)CC(O)Cc1ccccc1, NC(=O)C[CH]Cc1ccccc1 + [OH], 4.259
- methylsulfonyl: CS(=O)(=O)CC(O)Cc1ccccc1, CS(=O)(=O)C[CH]Cc1ccccc1 + [OH], 4.158
- methoxy: COCC(O)Cc1ccccc1, COC[CH]Cc1ccccc1 + [OH], 4.237
- methylthio: CSCC(O)Cc1ccccc1, CSC[CH]Cc1ccccc1 + [OH], 4.173
- aminomethyl: NCCC(O)Cc1ccccc1, NCC[CH]Cc1ccccc1 + [OH], 4.300
- H: CC(O)Cc1ccccc1, C[CH]Cc1ccccc1 + [OH], 4.218
- ethyl: CCCC(O)Cc1ccccc1, CCC[CH]Cc1ccccc1 + [OH], 4.203
- vinyl: C=CCC(O)Cc1ccccc1, C=CC[CH]Cc1ccccc1 + [OH], 4.220
- isopropyl: CC(C)CC(O)Cc1ccccc1, CC(C)C[CH]Cc1ccccc1 + [OH], 4.199
- cyclopropyl: OC(Cc1ccccc1)CC1CC1, [OH] + [CH](Cc1ccccc1)CC1CC1, 4.219
- hydroxymethyl: OCCC(O)Cc1ccccc1, OCC[CH]Cc1ccccc1 + [OH], 4.219
- benzyl: OC(CCc1ccccc1)Cc1ccccc1, [OH] + [CH](CCc1ccccc1)Cc1ccccc1, 4.193
- dimethylamino: CN(C)CC(O)Cc1ccccc1, CN(C)C[CH]Cc1ccccc1 + [OH], 4.220
- mercapto: OC(CS)Cc1ccccc1, [OH] + SC[CH]Cc1ccccc1, 4.177
- acetamido: CC(=O)NCC(O)Cc1ccccc1, CC(=O)NC[CH]Cc1ccccc1 + [OH], 4.296
- nitro: O=[N+]([O-])CC(O)Cc1ccccc1, O=[N+]([O-])C[CH]Cc1ccccc1 + [OH], 4.176
- phenyl: OC(Cc1ccccc1)Cc1ccccc1, [OH] + [CH](Cc1ccccc1)Cc1ccccc1, 4.211
- bromo: OC(CBr)Cc1ccccc1, [OH] + BrC[CH]Cc1ccccc1, 4.057
- ethynyl: C#CCC(O)Cc1ccccc1, C#CC[CH]Cc1ccccc1 + [OH], 4.246
- trifluoromethyl: OC(Cc1ccccc1)CC(F)(F)F, [OH] + FC(F)(F)C[CH]Cc1ccccc1, 4.150
- tert-butyl: CC(C)(C)CC(O)Cc1ccccc1, CC(C)(C)C[CH]Cc1ccccc1 + [OH], 4.125
- cyano: N#CCC(O)Cc1ccccc1, N#CC[CH]Cc1ccccc1 + [OH], 4.230
- methyl: CCC(O)Cc1ccccc1, CC[CH]Cc1ccccc1 + [OH], 4.227
- methoxycarbonyl: COC(=O)CC(O)Cc1ccccc1, COC(=O)C[CH]Cc1ccccc1 + [OH], 4.273

- ethyl: CCNC(=O)NCO, CCNC(=O)[N]CO + [H], 4.506
- trimethylsilyl: C[Si](C)(C)NC(=O)NCO, C[Si](C)(C)NC(=O)[N]CO + [H], 4.549
- hydroxymethyl: O=C(NCO)NCO, O=C([N]CO)NCO + [H], 4.576
- H: NC(=O)NCO, NC(=O)[N]CO + [H], 4.563
- aminomethyl: NCNC(=O)NCO, NCNC(=O)[N]CO + [H], 4.532
- fluoromethyl: O=C(NCO)NCF, O=C([N]CO)NCF + [H], 4.592
- silyl: O=C(N[SiH3])NCO, O=C([N]CO)N[SiH3] + [H], 4.578
- methyl: CNC(=O)NCO, CNC(=O)[N]CO + [H], 4.505
- bromo: O=C(NBr)NCO, O=C([N]CO)NBr + [H], 4.636

Proton affinity

substituent: molecule, product, proton affinity (eV)
- isopropyl: C#CCOC(=O)C(O)C(C)C, C#CCOC(=O)C([OH2+])C(C)C, 8.411
- methylthio: C#CCOC(=O)C(O)SC, C#CCOC(=O)C([OH2+])SC, 8.341
- benzyl: C#CCOC(=O)C(O)Cc1ccccc1, C#CCOC(=O)C([OH2+])Cc1ccccc1, 8.626
- carboxy: C#CCOC(=O)C(O)C(=O)O, C#CCOC(=O)C([OH2+])C(=O)O, 8.304
- vinyl: C#CCOC(=O)C(O)C=C, C#CCOC(=O)C([OH2+])C=C, 8.383
- methoxycarbonyl: C#CCOC(=O)C(O)C(=O)OC, C#CCOC(=O)C([OH2+])C(=O)OC, 8.527
- nitro: C#CCOC(=O)C(O)[N+](=O)[O-], C#CCOC(=O)C([OH2+])[N+](=O)[O-], 7.643
- phenyl: C#CCOC(=O)C(O)c1ccccc1, C#CCOC(=O)C([OH2+])c1ccccc1, 8.564
- methoxy: C#CCOC(=O)C(O)OC, C#CCOC(=O)C([OH2+])OC, 8.244
- hydroxymethyl: C#CCOC(=O)C(O)CO, C#CCOC(=O)C([OH2+])CO, 8.451
- acetyl: C#CCOC(=O)C(O)C(C)=O, C#CCOC(=O)C([OH2+])C(C)=O, 8.529
- cyclopropyl: C#CCOC(=O)C(O)C1CC1, C#CCOC(=O)C([OH2+])C1CC1, 8.503
- formyl: C#CCOC(=O)C(O)C=O, C#CCOC(=O)C([OH2+])C=O, 8.273
- methylsulfonyl: C#CCOC(=O)C(O)S(C)(=O)=O, C#CCOC(=O)C([OH2+])S(C)(=O)=O, 8.078